**Computed conformers (isolated molecules, atoms numbered as in the SMILES, hydrogens last, ±0.4 kJ/mol)**

O=[N+]([O-])[C@H]1CC[C@H](O)NC1

conformer,shape,ΔE (kJ/mol)
1,O1-N2-C4-C5 -116°; C6-C7-O8-H17 -171°; N2 on C4 axial; O8 on C7 axial,0.0
2,O1-N2-C4-C5 122°; C6-C7-O8-H17 -176°; N2 on C4 equatorial; O8 on C7 equatorial,5.2
3,O1-N2-C4-C5 -62°; C6-C7-O8-H17 74°; N2 on C4 equatorial; O8 on C7 equatorial,16.3
4,O1-N2-C4-C5 -54°; C6-C7-O8-H17 47°; N2 on C4 equatorial; O8 on C7 equatorial,19.5
5,O1-N2-C4-C5 -69°; C6-C7-O8-H17 -161°,23.9

O=[N+]([O-])[C@H]1CC[C@@H](O)NC1

conformer,shape,ΔE (kJ/mol)
1,O1-N2-C4-C5 -175°; C6-C7-O8-H17 62°; N2 on C4 axial; O8 on C7 equatorial,0.0
2,O1-N2-C4-C5 -62°; C6-C7-O8-H17 -61°; N2 on C4 equatorial; O8 on C7 axial,2.7
3,O1-N2-C4-C5 -174°; C6-C7-O8-H17 -66°; N2 on C4 axial; O8 on C7 equatorial,12.9
4,O1-N2-C4-C5 -53°; C6-C7-O8-H17 -46°; N2 on C4 equatorial; O8 on C7 axial,17.6
5,O1-N2-C4-C5 -25°; C6-C7-O8-H17 -54°,19.8

C=C/C=C(\C(=O)CN)[N+](=O)[O-]

conformer,shape,ΔE (kJ/mol)
1,C1-C2-C3-C4 -179°; C3-C4-C5-O6 -39°; C4-C5-C7-N8 -17°; C5-C7-N8-H18 -136°; C3-C4-N9-O10 159°,0.0
2,C1-C2-C3-C4 179°; C3-C4-C5-O6 34°; C4-C5-C7-N8 30°; C5-C7-N8-H18 91°; C3-C4-N9-O10 25°,0.4
3,C1-C2-C3-C4 -179°; C3-C4-C5-O6 -48°; C4-C5-C7-N8 172°; C5-C7-N8-H18 43°; C3-C4-N9-O10 -17°,2.1
4,C1-C2-C3-C4 -180°; C3-C4-C5-O6 -28°; C4-C5-C7-N8 -160°; C5-C7-N8-H18 -58°; C3-C4-N9-O10 153°,2.3
5,C1-C2-C3-C4 180°; C3-C4-C5-O6 31°; C4-C5-C7-N8 147°; C5-C7-N8-H18 44°; C3-C4-N9-O10 -159°,3.9

O=C(N[C@H]1CN[C@H]2CCCN[C@H]21)[C@H]1CCC[C@@H]2CCCC[C@@H]2C1

conformer,shape,ΔE (kJ/mol)
1,O1-C2-N3-C4 -13°; C2-N3-C4-C5 170°; O1-C2-C13-C14 -26°,0.0
2,O1-C2-N3-C4 -5°; C2-N3-C4-C5 169°; O1-C2-C13-C14 18°; hydrogen bond N11-H···O1 2.27 Å,7.5
3,O1-C2-N3-C4 -11°; C2-N3-C4-C5 97°; O1-C2-C13-C14 9°,12.0
4,O1-C2-N3-C4 -2°; C2-N3-C4-C5 165°; O1-C2-C13-C14 151°,14.9
5,O1-C2-N3-C4 -4°; C2-N3-C4-C5 70°; O1-C2-C13-C14 -76°; hydrogen bond N3-H···N11 2.08 Å,16.3

O=C(N[C@H]1CN[C@H]2CCCN[C@@H]21)[C@H]1CCC[C@@H]2CCCC[C@@H]2C1

conformer,shape,ΔE (kJ/mol)
1,O1-C2-N3-C4 -10°; C2-N3-C4-C5 179°; O1-C2-C13-C14 -40°; N6 on C7 equatorial; C4 on C12 equatorial; C16 on C17 equatorial; C23 on C22 axial; hydrogen bond N11-H···O1 2.24 Å,0.0
2,O1-C2-N3-C4 0°; C2-N3-C4-C5 177°; O1-C2-C13-C14 -151°; N6 on C7 equatorial; C4 on C12 equatorial; C16 on C17 equatorial; C23 on C22 axial; hydrogen bond N11-H···O1 2.19 Å,5.4
3,O1-C2-N3-C4 -2°; C2-N3-C4-C5 -180°; O1-C2-C13-C14 -64°; N6 on C7 equatorial; C4 on C12 equatorial; C16 on C17 equatorial; C23 on C22 axial; hydrogen bond N11-H···O1 2.19 Å,10.1
4,O1-C2-N3-C4 7°; C2-N3-C4-C5 72°; O1-C2-C13-C14 155°; N6 on C7 equatorial; C4 on C12 equatorial; C16 on C17 equatorial; C23 on C22 axial,18.8
5,O1-C2-N3-C4 -2°; C2-N3-C4-C5 -59°; O1-C2-C13-C14 -52°; N6 on C7 equatorial; C4 on C12 equatorial; C16 on C17 equatorial; C23 on C22 axial,22.1

O=C(N[C@H]1CN[C@H]2CCCN[C@@H]21)[C@@H]1CCC[C@H]2CCCC[C@H]2C1

conformer,shape,ΔE (kJ/mol)
1,O1-C2-N3-C4 2°; C2-N3-C4-C5 -178°; O1-C2-C13-C14 60°; N6 on C7 equatorial; C4 on C12 equatorial; C16 on C17 axial; C23 on C22 equatorial; hydrogen bond N11-H···O1 2.15 Å,0.0
2,O1-C2-N3-C4 -3°; C2-N3-C4-C5 -51°; O1-C2-C13-C14 70°; N6 on C7 equatorial; C4 on C12 equatorial; C16 on C17 axial; C23 on C22 equatorial,3.1
3,O1-C2-N3-C4 -8°; C2-N3-C4-C5 66°; O1-C2-C13-C14 -86°; N6 on C7 equatorial; C4 on C12 equatorial; C16 on C17 axial; C23 on C22 equatorial,9.8
4,O1-C2-N3-C4 2°; C2-N3-C4-C5 73°; O1-C2-C13-C14 -150°; N6 on C7 equatorial; C4 on C12 equatorial; C16 on C17 axial; C23 on C22 equatorial,10.7
5,O1-C2-N3-C4 -13°; C2-N3-C4-C5 143°; O1-C2-C13-C14 -90°; N6 on C7 equatorial; C4 on C12 equatorial; C16 on C17 axial; C23 on C22 equatorial,14.7